## Bond lengths and angles of O=C(O)c1cccc(NCC(F)(F)F)c1, calculated (isolated molecules, atoms numbered as in the SMILES, hydrogens last)

{"bond": "O1=C2", "length_angstrom": 1.206}
{"bond": "C2-O3", "length_angstrom": 1.348}
{"bond": "C2-C4", "length_angstrom": 1.484}
{"bond": "C4:C5", "length_angstrom": 1.394}
{"bond": "C5:C6", "length_angstrom": 1.387}
{"bond": "C6:C7", "length_angstrom": 1.390}
{"bond": "C7:C8", "length_angstrom": 1.398}
{"bond": "C8-N9", "length_angstrom": 1.394}
{"bond": "N9-C10", "length_angstrom": 1.432}
{"bond": "C10-C11", "length_angstrom": 1.517}
{"bond": "C11-F12", "length_angstrom": 1.338}
{"bond": "C11-F13", "length_angstrom": 1.339}
{"bond": "C11-F14", "length_angstrom": 1.334}
{"bond": "C8:C15", "length_angstrom": 1.395}
{"bond": "C15:C4", "length_angstrom": 1.389}

{"angle": "O1-C2-O3", "value_degrees": 122.2}
{"angle": "O1-C2-C4", "value_degrees": 124.8}
{"angle": "O3-C2-C4", "value_degrees": 113.0}
{"angle": "C2-C4-C5", "value_degrees": 122.0}
{"angle": "C2-C4-C15", "value_degrees": 117.2}
{"angle": "C5-C4-C15", "value_degrees": 120.8}
{"angle": "C4-C5-C6", "value_degrees": 118.4}
{"angle": "C5-C6-C7", "value_degrees": 121.2}
{"angle": "C6-C7-C8", "value_degrees": 120.3}
{"angle": "C7-C8-N9", "value_degrees": 123.1}
{"angle": "C7-C8-C15", "value_degrees": 118.5}
{"angle": "N9-C8-C15", "value_degrees": 118.3}
{"angle": "C8-N9-C10", "value_degrees": 123.4}
{"angle": "N9-C10-C11", "value_degrees": 114.2}